# Computed conformers (isolated molecules, atoms numbered as in the SMILES, hydrogens last, ±0.4 kJ/mol)

## NC[C@@H](CC(F)F)c1ccc(C(F)(F)F)cc1

| conformer | shape | relative energy (kJ/mol) |
| --- | --- | --- |
| 1 | H18-N1-C2-C3 58°; N1-C2-C3-C4 178°; C2-C3-C4-C5 -175°; C3-C4-C5-F6 178°; C2-C3-C8-C9 121° | 0.0 |
| 2 | H18-N1-C2-C3 -171°; N1-C2-C3-C4 61°; C2-C3-C4-C5 -175°; C3-C4-C5-F6 178°; C2-C3-C8-C9 117° | 1.2 |
| 3 | H18-N1-C2-C3 -153°; N1-C2-C3-C4 -48°; C2-C3-C4-C5 -63°; C3-C4-C5-F6 69°; C2-C3-C8-C9 116° | 5.2 |
| 4 | H18-N1-C2-C3 73°; N1-C2-C3-C4 62°; C2-C3-C4-C5 -164°; C3-C4-C5-F6 56°; C2-C3-C8-C9 -63° | 5.9 |
| 5 | H18-N1-C2-C3 56°; N1-C2-C3-C4 -179°; C2-C3-C4-C5 -63°; C3-C4-C5-F6 -57°; C2-C3-C8-C9 122° | 6.1 |

## COC[C@@H]1N[C@@H]1C(C)C

| conformer | shape | relative energy (kJ/mol) |
| --- | --- | --- |
| 1 | C1-O2-C3-C4 179°; O2-C3-C4-N5 155°; N5-C6-C7-C8 77° | 0.0 |
| 2 | C1-O2-C3-C4 177°; O2-C3-C4-N5 -92°; N5-C6-C7-C8 78° | 3.6 |
| 3 | C1-O2-C3-C4 69°; O2-C3-C4-N5 146°; N5-C6-C7-C8 77° | 5.4 |
| 4 | C1-O2-C3-C4 176°; O2-C3-C4-N5 156°; N5-C6-C7-C8 -162° | 8.8 |
| 5 | C1-O2-C3-C4 180°; O2-C3-C4-N5 17°; N5-C6-C7-C8 -161°; hydrogen bond N5-H···O2 2.21 Å | 10.6 |

## COC[C@@H]1N[C@H]1C(C)C

| conformer | shape | relative energy (kJ/mol) |
| --- | --- | --- |
| 1 | C1-O2-C3-C4 -180°; O2-C3-C4-N5 39°; N5-C6-C7-C8 157° | 0.0 |
| 2 | C1-O2-C3-C4 -178°; O2-C3-C4-N5 -75°; N5-C6-C7-C8 158° | 3.9 |
| 3 | C1-O2-C3-C4 176°; O2-C3-C4-N5 159°; N5-C6-C7-C8 157° | 4.5 |
| 4 | C1-O2-C3-C4 -74°; O2-C3-C4-N5 164°; N5-C6-C7-C8 160° | 5.2 |

## O=C(O[C@@H]1CCN[C@@](S)(CN[C@@H]2C[C@H]3CC[C@@H]4O[C@]342)C1)C1CCC1

| conformer | shape | relative energy (kJ/mol) |
| --- | --- | --- |
| 1 | O1-C2-O3-C4 0°; C2-O3-C4-C5 -161°; N7-C8-S9-H31 79°; N7-C8-C10-N11 -57°; C8-C10-N11-C12 -157°; O3 on C4 axial; S9 on C8 axial; C10 on C8 equatorial | 0.0 |
| 2 | O1-C2-O3-C4 2°; C2-O3-C4-C5 -159°; N7-C8-S9-H31 61°; N7-C8-C10-N11 59°; C8-C10-N11-C12 -158°; O3 on C4 axial; S9 on C8 axial; C10 on C8 equatorial | 7.6 |
| 3 | O1-C2-O3-C4 0°; C2-O3-C4-C5 -79°; N7-C8-S9-H31 78°; N7-C8-C10-N11 -52°; C8-C10-N11-C12 -169° | 11.1 |
| 4 | O1-C2-O3-C4 -2°; C2-O3-C4-C5 -84°; N7-C8-S9-H31 79°; N7-C8-C10-N11 -59°; C8-C10-N11-C12 177°; O3 on C4 axial; S9 on C8 axial; C10 on C8 equatorial | 11.9 |
| 5 | O1-C2-O3-C4 -2°; C2-O3-C4-C5 -160°; N7-C8-S9-H31 177°; N7-C8-C10-N11 -58°; C8-C10-N11-C12 94°; O3 on C4 axial; S9 on C8 axial; C10 on C8 equatorial | 12.5 |

## O=C(O[C@@H]1CCN[C@@](S)(CN[C@H]2C[C@@H]3CC[C@H]4O[C@]324)C1)C1CCC1

| conformer | shape | relative energy (kJ/mol) |
| --- | --- | --- |
| 1 | O1-C2-O3-C4 0°; C2-O3-C4-C5 -158°; N7-C8-S9-H31 76°; N7-C8-C10-N11 -54°; C8-C10-N11-C12 164°; O3 on C4 equatorial; S9 on C8 equatorial; C10 on C8 axial; hydrogen bond N11-H···N7 2.26 Å | 0.0 |
| 2 | O1-C2-O3-C4 -2°; C2-O3-C4-C5 -83°; N7-C8-S9-H31 56°; N7-C8-C10-N11 179°; C8-C10-N11-C12 -178°; O3 on C4 equatorial; S9 on C8 equatorial; C10 on C8 axial | 11.1 |
| 3 | O1-C2-O3-C4 -3°; C2-O3-C4-C5 -81°; N7-C8-S9-H31 -42°; N7-C8-C10-N11 -48°; C8-C10-N11-C12 174°; O3 on C4 equatorial; S9 on C8 equatorial; C10 on C8 axial | 12.7 |
| 4 | O1-C2-O3-C4 10°; C2-O3-C4-C5 -91°; N7-C8-S9-H31 -87°; N7-C8-C10-N11 53°; C8-C10-N11-C12 141°; O3 on C4 equatorial; S9 on C8 equatorial; C10 on C8 axial | 12.9 |
| 5 | O1-C2-O3-C4 2°; C2-O3-C4-C5 -161°; N7-C8-S9-H31 -46°; N7-C8-C10-N11 172°; C8-C10-N11-C12 169°; O3 on C4 equatorial; S9 on C8 equatorial; C10 on C8 axial | 13.3 |

## C#Cc1sc(O)cc1F

| conformer | shape | relative energy (kJ/mol) |
| --- | --- | --- |
| 1 | S4-C5-O6-H11 179° | 0.0 |
| 2 | S4-C5-O6-H11 -1° | 0.9 |